**Geometry and vibrations, calculated (gas phase, Å, at the energy minimum)**

**CC[C@H](C=O)/C=C/OC(F)(F)F, C7H9F3O2**

Vibrational wavenumbers, cm⁻¹: 12, 45, 61, 72, 93, 115, 181, 198, 235, 271, 316, 327, 425, 448, 466, 485, 625, 631, 692, 699, 785, 829, 838, 912, 942, 951, 1002, 1040, 1100, 1137, 1173, 1176, 1209, 1242, 1269, 1288, 1311, 1330, 1345, 1379, 1387, 1417, 1423, 1494, 1508, 1514, 1733, 1781, 2922, 3006, 3038, 3054, 3092, 3114, 3124, 3170, 3209
Zero-point energy: 98.1 kcal/mol
Entropy at 298.15 K (vibrations below 60 cm^-1 counted as 60): 477.5 J/(mol K)
Rotational constants (GHz): 1.774, 0.371, 0.331

21
CC[C@H](C=O)/C=C/OC(F)(F)F
F -2.191 -4.159 -0.253
H -0.085 2.272 1.411
F -0.087 -3.783 0.031
C -0.430 2.171 -1.344
O -0.615 3.336 -1.097
H 1.949 1.471 2.618
C -0.566 -1.150 -0.558
F -0.967 -3.515 -1.906
O -1.523 -2.111 -0.271
H 1.359 2.743 0.559
H 1.088 0.766 -0.972
H 2.457 0.565 1.196
C 0.767 1.877 0.855
C 1.589 0.947 1.734
H 0.266 -1.480 -1.163
C -0.719 0.087 -0.105
C 0.251 1.192 -0.404
H -0.770 1.734 -2.301
C -1.192 -3.375 -0.597
H -1.586 0.322 0.502
H 1.003 0.091 2.066

**CC[C@H](C=O)/C=C\OC(F)(F)F, C7H9F3O2**

Vibrational wavenumbers, cm⁻¹: 12, 31, 68, 86, 90, 119, 188, 220, 231, 278, 317, 381, 433, 441, 535, 548, 623, 630, 701, 735, 770, 788, 833, 911, 935, 956, 992, 1018, 1077, 1101, 1138, 1180, 1209, 1250, 1271, 1276, 1312, 1321, 1354, 1371, 1412, 1420, 1450, 1494, 1505, 1514, 1738, 1782, 2922, 3028, 3042, 3043, 3073, 3120, 3125, 3205, 3231
Zero-point energy: 98.4 kcal/mol
Entropy at 298.15 K (vibrations below 60 cm^-1 counted as 60): 470.3 J/(mol K)
Rotational constants (GHz): 1.638, 0.467, 0.408

21
CC[C@H](C=O)/C=C\OC(F)(F)F
C -1.265 0.042 0.243
H 0.554 0.362 1.318
C -1.122 1.018 -0.641
O -1.941 -0.774 2.819
C 0.267 2.444 -1.826
H 1.166 -2.057 1.481
H -2.227 -0.447 0.289
O 0.075 1.726 -0.705
H 0.727 -1.072 -1.386
H 2.116 -0.677 -0.378
H -0.005 -0.953 3.319
C 0.522 -1.683 0.680
F -0.676 3.372 -2.002
C 1.351 -1.429 -0.568
C -0.201 -0.418 1.184
C -0.767 -0.727 2.550
F 1.436 3.044 -1.731
F 0.266 1.678 -2.919
H 1.846 -2.342 -0.895
H -0.225 -2.457 0.489
H -1.895 1.349 -1.318